Geometry and vibrations (computed, isolated molecules, Å, at the energy minimum)

CC(C)[C@@H]1[C@H](Cl)C[C@@H]1B(O)O, C7H14BClO2:

Harmonic vibrations (cm^-1): 53, 88, 94, 118, 155, 191, 219, 224, 245, 298, 338, 354, 375, 449, 505, 525, 536, 642, 652, 684, 720, 756, 852, 900, 936, 956, 962, 976, 1005, 1020, 1027, 1057, 1086, 1115, 1148, 1165, 1184, 1222, 1242, 1262, 1270, 1282, 1289, 1302, 1357, 1395, 1404, 1406, 1423, 1450, 1486, 1493, 1500, 1512, 1518, 3013, 3026, 3027, 3046, 3050, 3069, 3099, 3104, 3115, 3117, 3125, 3132, 3800, 3906
Zero-point energy: 5.768 eV
Entropy at 298.15 K (vibrations below 60 cm^-1 counted as 60): 453.3 J/(mol K)
Rotational constants (GHz): 1.046, 0.867, 0.631

25
C7H14BClO2
C -1.39 -0.20 -0.40
H 0.79 2.57 -0.51
H 0.04 -2.41 -0.84
H 1.52 -0.39 -0.32
O -1.23 -0.48 -2.96
Cl 0.47 -2.29 1.43
C 1.14 0.53 0.13
H 3.06 1.04 1.00
C -1.93 -1.09 0.75
C -0.28 0.29 0.59
H -0.70 -0.66 2.60
H -1.76 0.32 -2.93
C 1.17 1.64 -0.92
H -2.78 -0.63 1.27
H 2.19 1.82 -1.26
C 2.03 0.89 1.32
H 0.58 1.38 -1.80
H -0.64 1.20 1.08
H -2.08 0.60 -0.68
H 1.69 1.82 1.78
H -2.18 -2.13 0.52
H 2.02 0.11 2.07
B -0.92 -0.95 -1.72
C -0.63 -0.87 1.54
O -0.20 -2.10 -1.72

CC(C)[C@H]1[C@@H](B(O)O)C[C@@H]1Cl, C7H14BClO2:

Harmonic vibrations (cm^-1): 37, 71, 81, 106, 138, 195, 219, 232, 253, 278, 323, 331, 407, 443, 444, 457, 502, 562, 612, 692, 737, 809, 864, 903, 935, 952, 961, 971, 980, 993, 1023, 1038, 1071, 1113, 1158, 1166, 1180, 1211, 1236, 1260, 1262, 1272, 1297, 1333, 1360, 1389, 1406, 1410, 1425, 1427, 1493, 1494, 1499, 1512, 1518, 2998, 3027, 3030, 3041, 3076, 3094, 3098, 3104, 3115, 3117, 3118, 3142, 3861, 3868
Zero-point energy: 5.748 eV
Entropy at 298.15 K (vibrations below 60 cm^-1 counted as 60): 461.7 J/(mol K)
Rotational constants (GHz): 1.188, 0.708, 0.519

25
C7H14BClO2
H -0.53 2.78 1.29
H -0.52 -0.18 2.03
H 0.40 -0.36 -2.33
H 1.51 -1.72 -2.14
C -0.85 1.21 -0.22
H 1.88 -1.43 1.59
Cl 1.17 1.15 2.95
C 1.24 -0.73 -1.75
O -2.27 0.03 -1.93
H 2.41 -2.31 0.16
H -2.94 -0.63 -2.13
C 0.92 -0.80 -0.26
C -0.99 1.79 1.22
H 2.09 -0.07 -1.92
H -0.74 1.95 -1.01
H -1.97 1.80 1.69
C -0.01 0.71 1.69
C 0.50 0.56 0.25
C 2.11 -1.34 0.53
H -3.23 -1.18 0.10
H 0.08 -1.49 -0.12
B -1.96 0.17 -0.61
H 1.31 1.28 0.09
H 2.96 -0.66 0.43
O -2.57 -0.54 0.39

CC(C)[C@@H]1[C@H](F)CCC[C@@H]1C(F)F, C10H17F3:

Harmonic vibrations (cm^-1): 38, 93, 104, 120, 161, 171, 212, 239, 248, 273, 325, 336, 348, 386, 428, 435, 447, 501, 554, 588, 617, 755, 787, 842, 866, 891, 920, 935, 960, 978, 981, 1001, 1031, 1078, 1080, 1094, 1108, 1132, 1144, 1152, 1180, 1201, 1205, 1243, 1282, 1296, 1313, 1328, 1355, 1361, 1376, 1380, 1385, 1395, 1399, 1404, 1408, 1422, 1426, 1459, 1479, 1492, 1500, 1510, 1511, 1511, 1530, 2984, 3025, 3028, 3032, 3033, 3050, 3067, 3080, 3089, 3096, 3096, 3098, 3109, 3111, 3123, 3140, 3148
Zero-point energy: 7.130 eV
Entropy at 298.15 K (vibrations below 60 cm^-1 counted as 60): 466.6 J/(mol K)
Rotational constants (GHz): 0.898, 0.763, 0.534

30
C10H17F3
F 2.48 -0.77 -0.87
H -1.76 1.18 -0.92
C 0.34 2.06 1.68
H -1.91 -0.15 -2.48
F 3.20 0.11 0.98
H 1.59 0.60 2.67
H -1.77 1.75 1.42
H 1.16 2.53 1.14
H 2.15 1.12 -0.37
H 1.06 -1.28 1.15
H -0.12 0.20 2.64
C -0.81 1.19 -0.39
C -0.39 -0.24 -0.06
H -1.18 -0.62 0.60
C -0.92 2.09 0.82
H -0.12 -3.25 -1.77
H 0.92 -2.71 -0.46
H -0.81 -2.96 -0.17
C 0.69 0.63 2.05
H -1.15 3.10 0.49
C 2.16 0.14 0.09
F 0.12 1.75 -1.28
H 0.40 -0.81 -1.97
C 0.89 -0.26 0.82
C -0.37 -1.16 -1.29
H -1.71 -1.85 -2.83
H 0.18 2.66 2.58
C -0.07 -2.60 -0.89
C -1.71 -1.11 -2.03
H -2.54 -1.35 -1.36